Calculated geometry of FC/C=C\[C@@H]1C[C@H]1CCl, C7H10ClF (gas phase, Å, at the energy minimum):

Rotational constants (GHz): 2.025, 0.603, 0.506

19
C7H10ClF
Cl 1.115 -1.244 2.783
H -2.484 2.025 -0.476
C 0.148 -0.238 -0.367
H 0.519 2.420 0.115
C -1.166 0.408 -0.526
C -0.515 2.756 0.108
H 0.985 0.401 -0.124
C 1.346 -1.945 1.149
H -0.749 -2.042 0.534
C 0.202 -1.612 0.251
H 1.456 -3.016 1.289
H -0.772 3.132 1.099
C -1.463 1.695 -0.327
H 1.486 -1.554 -1.560
H 2.278 -1.536 0.766
H -0.287 -1.784 -1.908
C 0.469 -1.446 -1.216
F -0.598 3.838 -0.766
H -1.971 -0.257 -0.823